Electron affinities of radicals, calculated (isolated molecules, 298.15 K, ±0.6 kcal/mol):

radical	anion	electron affinity (kcal/mol)
[CH2]S(=O)(=O)Oc1ccc(C(=O)OC)o1	[CH2-]S(=O)(=O)Oc1ccc(C(=O)OC)o1	74.0